## Conformers, calculated (gas phase, atoms numbered as in the SMILES, hydrogens last, from a machine-learned potential, ±0.1 kcal/mol)

### CO/C=C(\C)c1ccc(OC)cc1

conformer	shape	energy above the lowest (kcal/mol)
1	C1-O2-C3-C4 165°; C3-C4-C6-C7 -32°; C8-C9-O10-C11 -178°	0.00
2	C1-O2-C3-C4 -165°; C3-C4-C6-C7 35°; C8-C9-O10-C11 -2°	0.08
3	C1-O2-C3-C4 159°; C3-C4-C6-C7 142°; C8-C9-O10-C11 -180°	0.12
4	C1-O2-C3-C4 -53°; C3-C4-C6-C7 -44°; C8-C9-O10-C11 0°	4.40

### CO[C@@H]1CCc2ccsc2N1

conformer	shape	energy above the lowest (kcal/mol)
1	C1-O2-C3-C4 -177°	0.00
2	C1-O2-C3-C4 -71°	0.85
3	C1-O2-C3-C4 55°	1.97
4	C1-O2-C3-C4 -174°	2.63
5	C1-O2-C3-C4 -82°	2.91

### COC(=O)[C@@H](CS)C(=O)O

conformer	shape	energy above the lowest (kcal/mol)
1	C1-O2-C3-O4 -3°; O2-C3-C5-C6 164°; C3-C5-C6-S7 -67°; C5-C6-S7-H17 73°; C3-C5-C8-O9 -17°	0.00
2	C1-O2-C3-O4 1°; O2-C3-C5-C6 39°; C3-C5-C6-S7 62°; C5-C6-S7-H17 -82°; C3-C5-C8-O9 -167°; hydrogen bond O10-H···O4 1.72 Å	0.39
3	C1-O2-C3-O4 -3°; O2-C3-C5-C6 -114°; C3-C5-C6-S7 52°; C5-C6-S7-H17 66°; C3-C5-C8-O9 -110°	0.52
4	C1-O2-C3-O4 1°; O2-C3-C5-C6 126°; C3-C5-C6-S7 -59°; C5-C6-S7-H17 -67°; C3-C5-C8-O9 -129°	0.68
5	C1-O2-C3-O4 -2°; O2-C3-C5-C6 -8°; C3-C5-C6-S7 -67°; C5-C6-S7-H17 -85°; C3-C5-C8-O9 -139°; hydrogen bond O10-H···O4 1.87 Å	1.67

### COC[C@@H](O)[C@H](O)CNC(C)=O

conformer	shape	energy above the lowest (kcal/mol)
1	C1-O2-C3-C4 177°; O2-C3-C4-O5 177°; C3-C4-O5-H19 -155°; C3-C4-C6-O7 -63°; C4-C6-O7-H21 -43°; hydrogen bond O5-H···O12 1.92 Å; hydrogen bond O7-H···O5 2.26 Å	0.00
2	C1-O2-C3-C4 81°; O2-C3-C4-O5 52°; C3-C4-O5-H19 -37°; C3-C4-C6-O7 -171°; C4-C6-O7-H21 43°; hydrogen bond O5-H···O2 2.18 Å; hydrogen bond O7-H···O5 2.13 Å	1.66
3	C1-O2-C3-C4 -84°; O2-C3-C4-O5 163°; C3-C4-O5-H19 161°; C3-C4-C6-O7 -166°; C4-C6-O7-H21 -163°; hydrogen bond O5-H···O7 2.04 Å; hydrogen bond O7-H···O12 1.80 Å	3.18
4	C1-O2-C3-C4 -86°; O2-C3-C4-O5 170°; C3-C4-O5-H19 80°; C3-C4-C6-O7 -70°; C4-C6-O7-H21 -145°; hydrogen bond O5-H···O7 2.15 Å; hydrogen bond O7-H···O12 1.97 Å	3.47
5	C1-O2-C3-C4 -175°; O2-C3-C4-O5 69°; C3-C4-O5-H19 73°; C3-C4-C6-O7 -63°; C4-C6-O7-H21 -152°; hydrogen bond O5-H···O7 2.28 Å; hydrogen bond O7-H···O12 1.80 Å	3.89

### CC(=O)COB(OC#N)c1c(O)ncn1C

conformer	shape	energy above the lowest (kcal/mol)
1	C1-C2-C4-O5 175°; C2-C4-O5-B6 -48°; C4-O5-B6-O7 -29°; O5-B6-O7-C8 5°; O5-B6-C10-C11 168°	0.00
2	C1-C2-C4-O5 -1°; C2-C4-O5-B6 109°; C4-O5-B6-O7 167°; O5-B6-O7-C8 -4°; O5-B6-C10-C11 -27°	0.83
3	C1-C2-C4-O5 9°; C2-C4-O5-B6 147°; C4-O5-B6-O7 -165°; O5-B6-O7-C8 7°; O5-B6-C10-C11 25°	1.24
4	C1-C2-C4-O5 17°; C2-C4-O5-B6 -115°; C4-O5-B6-O7 18°; O5-B6-O7-C8 28°; O5-B6-C10-C11 4°; hydrogen bond O12-H···O5 2.07 Å	4.90

### C#CC[C@@H](/C=C/C(C)(C)C)OC=C

conformer	shape	energy above the lowest (kcal/mol)
1	C2-C3-C4-C5 66°; C3-C4-C5-C6 -108°; C5-C6-C7-C8 -1°; C3-C4-O11-C12 163°; C4-O11-C12-C13 0°	0.00
2	C2-C3-C4-C5 61°; C3-C4-C5-C6 111°; C5-C6-C7-C8 121°; C3-C4-O11-C12 157°; C4-O11-C12-C13 7°	0.28
3	C2-C3-C4-C5 67°; C3-C4-C5-C6 122°; C5-C6-C7-C8 -123°; C3-C4-O11-C12 80°; C4-O11-C12-C13 0°	0.71
4	C2-C3-C4-C5 175°; C3-C4-C5-C6 -111°; C5-C6-C7-C8 0°; C3-C4-O11-C12 161°; C4-O11-C12-C13 2°	0.76
5	C2-C3-C4-C5 65°; C3-C4-C5-C6 -120°; C5-C6-C7-C8 0°; C3-C4-O11-C12 170°; C4-O11-C12-C13 176°	0.88